## Calculated effects of one substituent (gas phase, 298.15 K, ±0.5 kcal/mol)

### Bond dissociation enthalpy

| substituent | molecule | product | bond dissociation enthalpy (kcal/mol) |
| --- | --- | --- | --- |
| tert-butyl | CC(=O)Oc1ccc(C(C)(C)C)nc1 | CC(=O)Oc1[c]nc(C(C)(C)C)cc1 + [H] | 107.2 |
| dimethylamino | CC(=O)Oc1ccc(N(C)C)nc1 | CC(=O)Oc1[c]nc(N(C)C)cc1 + [H] | 107.4 |
| isopropyl | CC(=O)Oc1ccc(C(C)C)nc1 | CC(=O)Oc1[c]nc(C(C)C)cc1 + [H] | 107.5 |
| phenyl | CC(=O)Oc1ccc(-c2ccccc2)nc1 | CC(=O)Oc1[c]nc(-c2ccccc2)cc1 + [H] | 107.6 |
| aminomethyl | CC(=O)Oc1ccc(CN)nc1 | CC(=O)Oc1[c]nc(CN)cc1 + [H] | 107.8 |
| H | 3-acetoxypyridine (CC(=O)Oc1cccnc1) | CC(=O)Oc1[c]nccc1 + [H] | 107.8 |
| benzyl | CC(=O)Oc1ccc(Cc2ccccc2)nc1 | CC(=O)Oc1[c]nc(Cc2ccccc2)cc1 + [H] | 108.1 |
| methoxycarbonyl | COC(=O)c1ccc(OC(C)=O)cn1 | COC(=O)c1ccc(OC(C)=O)[c]n1 + [H] | 108.1 |
| acetyl | CC(=O)Oc1ccc(C(C)=O)nc1 | CC(=O)Oc1[c]nc(C(C)=O)cc1 + [H] | 108.4 |
| formyl | CC(=O)Oc1ccc(C=O)nc1 | CC(=O)Oc1[c]nc(C=O)cc1 + [H] | 108.5 |
| cyano | CC(=O)Oc1ccc(C#N)nc1 | CC(=O)Oc1[c]nc(C#N)cc1 + [H] | 108.7 |
| trifluoromethyl | CC(=O)Oc1ccc(C(F)(F)F)nc1 | CC(=O)Oc1[c]nc(C(F)(F)F)cc1 + [H] | 108.7 |
| carbamoyl | CC(=O)Oc1ccc(C(N)=O)nc1 | CC(=O)Oc1[c]nc(C(N)=O)cc1 + [H] | 108.7 |
| acetamido | CC(=O)Nc1ccc(OC(C)=O)cn1 | CC(=O)Nc1ccc(OC(C)=O)[c]n1 + [H] | 108.7 |
| mercapto | CC(=O)Oc1ccc(S)nc1 | CC(=O)Oc1[c]nc(S)cc1 + [H] | 108.8 |
| methoxy | COc1ccc(OC(C)=O)cn1 | COc1ccc(OC(C)=O)[c]n1 + [H] | 109.0 |
| acetoxy | CC(=O)Oc1ccc(OC(C)=O)nc1 | CC(=O)Oc1[c]nc(OC(C)=O)cc1 + [H] | 109.3 |
| hydroxymethyl | CC(=O)Oc1ccc(CO)nc1 | CC(=O)Oc1[c]nc(CO)cc1 + [H] | 109.4 |
| fluoro | CC(=O)Oc1ccc(F)nc1 | CC(=O)Oc1[c]nc(F)cc1 + [H] | 109.5 |
| carboxy | CC(=O)Oc1ccc(C(=O)O)nc1 | CC(=O)Oc1[c]nc(C(=O)O)cc1 + [H] | 109.8 |

### Deprotonation enthalpy

| substituent | molecule | product | deprotonation enthalpy (kcal/mol) |
| --- | --- | --- | --- |
| carboxy | C#CCN(C(=O)O)C(=O)O | C#CCN(C(=O)[O-])C(=O)O | 314.4 |
| 4-(trifluoromethyl)phenyl | C#CCN(C(=O)O)c1ccc(C(F)(F)F)cc1 | C#CCN(C(=O)[O-])c1ccc(C(F)(F)F)cc1 | 326.1 |
| cyanomethyl | C#CCN(CC#N)C(=O)O | C#CCN(CC#N)C(=O)[O-] | 329.4 |
| dimethylamino | C#CCN(C(=O)O)N(C)C | C#CCN(C(=O)[O-])N(C)C | 339.6 |
| tert-butyl | C#CCN(C(=O)O)C(C)(C)C | C#CCN(C(=O)[O-])C(C)(C)C | 341.5 |
| H | C#CCNC(=O)O | C#CCNC(=O)[O-] | 342.5 |

### Proton affinity

| substituent | molecule | product | proton affinity (kcal/mol) |
| --- | --- | --- | --- |
| nitro | CC(=O)Oc1cccnc1[N+](=O)[O-] | CC(=O)Oc1ccc[nH+]c1[N+](=O)[O-] | 210.4 |
| trifluoromethyl | CC(=O)Oc1cccnc1C(F)(F)F | CC(=O)Oc1ccc[nH+]c1C(F)(F)F | 214.4 |
| chloro | CC(=O)Oc1cccnc1Cl | CC(=O)Oc1ccc[nH+]c1Cl | 216.3 |
| bromo | CC(=O)Oc1cccnc1Br | CC(=O)Oc1ccc[nH+]c1Br | 217.1 |
| methylsulfonyl | CC(=O)Oc1cccnc1S(C)(=O)=O | CC(=O)Oc1ccc[nH+]c1S(C)(=O)=O | 217.6 |
| carboxy | CC(=O)Oc1cccnc1C(=O)O | CC(=O)Oc1ccc[nH+]c1C(=O)O | 218.2 |
| mercapto | CC(=O)Oc1cccnc1S | CC(=O)Oc1ccc[nH+]c1S | 220.0 |
| methoxy | COc1ncccc1OC(C)=O | COc1[nH+]cccc1OC(C)=O | 220.2 |
| acetyl | CC(=O)Oc1cccnc1C(C)=O | CC(=O)Oc1ccc[nH+]c1C(C)=O | 222.0 |
| hydroxy | CC(=O)Oc1cccnc1O | CC(=O)Oc1ccc[nH+]c1O | 222.8 |
| ethynyl | C#Cc1ncccc1OC(C)=O | C#Cc1[nH+]cccc1OC(C)=O | 222.9 |
| H | 3-acetoxypyridine (CC(=O)Oc1cccnc1) | CC(=O)Oc1ccc[nH+]c1 | 223.5 |
| methylthio | CSc1ncccc1OC(C)=O | CSc1[nH+]cccc1OC(C)=O | 223.7 |
| acetoxy | CC(=O)Oc1cccnc1OC(C)=O | CC(=O)Oc1ccc[nH+]c1OC(C)=O | 224.2 |
| vinyl | C=Cc1ncccc1OC(C)=O | C=Cc1[nH+]cccc1OC(C)=O | 225.3 |
| isopropyl | CC(=O)Oc1cccnc1C(C)C | CC(=O)Oc1ccc[nH+]c1C(C)C | 228.0 |
| phenyl | CC(=O)Oc1cccnc1-c1ccccc1 | CC(=O)Oc1ccc[nH+]c1-c1ccccc1 | 228.8 |
| tert-butyl | CC(=O)Oc1cccnc1C(C)(C)C | CC(=O)Oc1ccc[nH+]c1C(C)(C)C | 230.0 |
| benzyl | CC(=O)Oc1cccnc1Cc1ccccc1 | CC(=O)Oc1ccc[nH+]c1Cc1ccccc1 | 230.3 |
| acetamido | CC(=O)Nc1ncccc1OC(C)=O | CC(=O)Nc1[nH+]cccc1OC(C)=O | 232.4 |